# Computed conformers (gas phase, atoms numbered as in the SMILES, hydrogens last, from a machine-learned potential, ±0.4 kJ/mol)

## O=C1OC[C@H](Cl)[C@@H]1c1ccccc1

{"conformer": "1", "shape": "C5-C7-C8-C9 -92°", "relative_energy_kj_per_mol": 0.00}
{"conformer": "2", "shape": "C5-C7-C8-C9 -86°", "relative_energy_kj_per_mol": 1.83}

## CC(=O)N[C@H]1C[C@@H]1F

{"conformer": "1", "shape": "C1-C2-N4-C5 173°; C2-N4-C5-C6 69°", "relative_energy_kj_per_mol": 0.00}
{"conformer": "2", "shape": "C1-C2-N4-C5 10°; C2-N4-C5-C6 -150°", "relative_energy_kj_per_mol": 1.77}
{"conformer": "3", "shape": "C1-C2-N4-C5 174°; C2-N4-C5-C6 -39°", "relative_energy_kj_per_mol": 3.65}

## C/C=C/C=C/C=C/C(=O)O

{"conformer": "1", "shape": "C2-C3-C4-C5 180°; C4-C5-C6-C7 180°; C6-C7-C8-O9 0°; C7-C8-O10-H20 180°", "relative_energy_kj_per_mol": 0.00}
{"conformer": "2", "shape": "C2-C3-C4-C5 -180°; C4-C5-C6-C7 -180°; C6-C7-C8-O9 180°; C7-C8-O10-H20 -180°", "relative_energy_kj_per_mol": 1.49}
{"conformer": "3", "shape": "C2-C3-C4-C5 26°; C4-C5-C6-C7 180°; C6-C7-C8-O9 1°; C7-C8-O10-H20 180°", "relative_energy_kj_per_mol": 13.45}
{"conformer": "4", "shape": "C2-C3-C4-C5 -179°; C4-C5-C6-C7 20°; C6-C7-C8-O9 -1°; C7-C8-O10-H20 180°", "relative_energy_kj_per_mol": 13.56}
{"conformer": "5", "shape": "C2-C3-C4-C5 -26°; C4-C5-C6-C7 -180°; C6-C7-C8-O9 180°; C7-C8-O10-H20 180°", "relative_energy_kj_per_mol": 14.85}

## C/C=C/C=C\C=C/C(=O)O

{"conformer": "1", "shape": "C2-C3-C4-C5 180°; C4-C5-C6-C7 -180°; C6-C7-C8-O9 0°; C7-C8-O10-H20 180°", "relative_energy_kj_per_mol": 0.00}
{"conformer": "2", "shape": "C2-C3-C4-C5 -180°; C4-C5-C6-C7 180°; C6-C7-C8-O9 -180°; C7-C8-O10-H20 180°", "relative_energy_kj_per_mol": 5.77}
{"conformer": "3", "shape": "C2-C3-C4-C5 -42°; C4-C5-C6-C7 172°; C6-C7-C8-O9 -4°; C7-C8-O10-H20 180°", "relative_energy_kj_per_mol": 12.29}
{"conformer": "4", "shape": "C2-C3-C4-C5 -41°; C4-C5-C6-C7 170°; C6-C7-C8-O9 176°; C7-C8-O10-H20 -180°", "relative_energy_kj_per_mol": 17.95}
{"conformer": "5", "shape": "C2-C3-C4-C5 180°; C4-C5-C6-C7 -180°; C6-C7-C8-O9 -2°; C7-C8-O10-H20 0°", "relative_energy_kj_per_mol": 22.24}